Computed conformers (gas phase, atoms numbered as in the SMILES, hydrogens last, from a machine-learned potential, ±0.4 kJ/mol)

C=Cc1csc(C=C)n1

conformer: shape, relative energy (kJ/mol)
1: C1-C2-C3-C4 180°; S5-C6-C7-C8 -1°, 0.0
2: C1-C2-C3-C4 -180°; S5-C6-C7-C8 180°, 1.4
3: C1-C2-C3-C4 0°; S5-C6-C7-C8 0°, 6.2
4: C1-C2-C3-C4 0°; S5-C6-C7-C8 179°, 7.3

16
C=Cc1csc(C=C)n1 conformer 1, 0.0 kJ/mol
C 1.2738 2.7226 1.0096
C 1.7143 1.8523 0.0972
C 1.0074 0.6284 -0.2616
C 1.4377 -0.2757 -1.1944
S 0.3333 -1.5738 -1.3283
C -0.6555 -0.8243 -0.1125
C -1.9057 -1.4005 0.3631
C -2.4434 -2.5400 -0.0794
N -0.1844 0.3014 0.3451
H 0.3459 2.5471 1.5340
H 1.8357 3.6153 1.2393
H 2.6451 2.0330 -0.4256
H 2.3319 -0.2324 -1.7925
H -2.3908 -0.8159 1.1331
H -1.9696 -3.1332 -0.8506
H -3.3757 -2.9045 0.3234

16
C=Cc1csc(C=C)n1 conformer 2, 1.4 kJ/mol
C -0.9260 -0.4232 -2.6911
C -1.6923 -0.3602 -1.5989
C -1.1716 -0.1445 -0.2538
C -1.9460 -0.0852 0.8761
S -0.9684 0.1793 2.2492
C 0.4315 0.1953 1.2272
C 1.7589 0.3976 1.7990
C 2.8719 0.4099 1.0611
N 0.1755 0.0164 -0.0381
H -1.3635 -0.5846 -3.6646
H 0.1461 -0.3149 -2.6179
H -2.7665 -0.4700 -1.6788
H -3.0152 -0.1861 0.9489
H 1.8057 0.5408 2.8707
H 3.8370 0.5625 1.5194
H 2.8229 0.2668 -0.0085

16
C=Cc1csc(C=C)n1 conformer 3, 6.2 kJ/mol
C 3.3665 0.8545 -0.4373
C 2.3590 -0.0175 -0.5248
C 0.9752 0.2382 -0.1280
C 0.4581 1.3925 0.3982
S -1.2120 1.2158 0.7006
C -1.1326 -0.4093 0.1034
C -2.2852 -1.2969 0.0414
C -3.5236 -0.9764 0.4253
N 0.0579 -0.7753 -0.2882
H 3.2280 1.8551 -0.0504
H 4.3614 0.5819 -0.7543
H 2.5317 -1.0110 -0.9168
H 0.9671 2.3161 0.6139
H -2.0599 -2.2781 -0.3545
H -3.7632 0.0014 0.8224
H -4.3285 -1.6908 0.3489

16
C=Cc1csc(C=C)n1 conformer 4, 7.3 kJ/mol
C -2.1773 2.4455 0.7362
C -1.6038 1.4909 -0.0011
C -0.4609 0.6740 0.4050
C 0.2281 0.7397 1.5906
S 1.4815 -0.4132 1.6050
C 1.0193 -0.9255 0.0193
C 1.7411 -1.9978 -0.6565
C 1.4144 -2.4338 -1.8760
N 0.0010 -0.2740 -0.4744
H -1.8242 2.6952 1.7276
H -3.0220 3.0015 0.3595
H -1.9828 1.2647 -0.9888
H 0.0587 1.3949 2.4271
H 2.5702 -2.4368 -0.1170
H 0.5856 -1.9947 -2.4120
H 1.9709 -3.2309 -2.3445

C=Cc1csc(C=O)n1

1: C1-C2-C3-C4 -180°; S5-C6-C7-O8 0°, 0.0
2: C1-C2-C3-C4 -1°; S5-C6-C7-O8 0°, 5.0
3: C1-C2-C3-C4 -180°; S5-C6-C7-O8 -180°, 17.0
4: C1-C2-C3-C4 0°; S5-C6-C7-O8 -180°, 22.5

14
C=Cc1csc(C=O)n1 conformer 1, 0.0 kJ/mol
C 1.8319 0.6806 1.7863
C 1.8482 0.0590 0.6051
C 0.6529 -0.1930 -0.1930
C 0.6415 -0.8319 -1.4104
S -0.9398 -0.9388 -2.0347
C -1.5021 -0.1192 -0.6278
C -2.9295 0.1849 -0.4308
O -3.7843 -0.1133 -1.2316
N -0.5851 0.2086 0.2401
H 2.7451 0.8426 2.3383
H 0.9037 1.0332 2.2116
H 2.7818 -0.2920 0.1842
H 1.4862 -1.2297 -1.9475
H -3.1504 0.7089 0.5104

14
C=Cc1csc(C=O)n1 conformer 2, 5.0 kJ/mol
C 2.0050 -0.5105 -2.0265
C 1.6346 -0.3954 -0.7490
C 0.2870 -0.0695 -0.2851
C -0.8254 0.1867 -1.0548
S -2.1785 0.5207 -0.0818
C -1.1897 0.3014 1.3077
C -1.7238 0.4434 2.6711
O -2.8777 0.7194 2.9041
N 0.0588 0.0014 1.0644
H 3.0237 -0.7542 -2.2854
H 1.3092 -0.3664 -2.8419
H 2.3550 -0.5469 0.0436
H -0.8995 0.1936 -2.1290
H -0.9787 0.2762 3.4626

14
C=Cc1csc(C=O)n1 conformer 3, 17.0 kJ/mol
C 0.6311 1.2754 2.2428
C 0.6673 1.5779 0.9430
C 0.2466 0.6563 -0.1081
C 0.2759 0.9407 -1.4549
S -0.2894 -0.3818 -2.3595
C -0.5368 -1.2466 -0.8811
C -1.0730 -2.6257 -0.9282
O -1.2778 -3.3009 0.0482
N -0.2197 -0.5931 0.1992
H 0.2787 0.3094 2.5740
H 0.9519 1.9905 2.9850
H 1.0204 2.5468 0.6137
H 0.6022 1.8513 -1.9279
H -1.2774 -3.0002 -1.9464

14
C=Cc1csc(C=O)n1 conformer 4, 22.5 kJ/mol
C 0.2930 2.0256 2.0585
C 0.4309 1.6169 0.7952
C 0.0476 0.3003 0.2866
C -0.5148 -0.7373 0.9996
S -0.7877 -2.0729 -0.0080
C -0.1363 -1.1786 -1.3345
C -0.0658 -1.8055 -2.6721
O 0.3729 -1.2563 -3.6505
N 0.2548 0.0302 -1.0378
H -0.1275 1.3903 2.8262
H 0.6017 3.0163 2.3542
H 0.8550 2.2749 0.0490
H -0.7697 -0.7656 2.0450
H -0.4543 -2.8381 -2.7115

C=Cc1csc(N)n1

1: C1-C2-C3-C4 180°; S5-C6-N7-H13 33°, 0.0
2: C1-C2-C3-C4 -2°; S5-C6-N7-H13 35°, 8.0

14
C=Cc1csc(N)n1 conformer 1, 0.0 kJ/mol
C 0.4929 -2.4865 0.6276
C 1.2100 -1.4617 0.1573
C 0.6613 -0.1347 -0.0850
C 1.3808 0.9233 -0.5549
S 0.3766 2.3168 -0.6925
C -0.9576 1.3565 -0.1182
N -2.1964 1.9199 0.0886
N -0.6776 0.1233 0.1566
H 0.9475 -3.4516 0.7935
H -0.5566 -2.3648 0.8516
H 2.2625 -1.5865 -0.0643
H 2.4236 0.9536 -0.8190
H -2.4479 2.6661 -0.5361
H -2.9191 1.2265 0.1948

14
C=Cc1csc(N)n1 conformer 2, 8.0 kJ/mol
C -0.9335 -2.5819 0.7991
C 0.0433 -1.7457 0.4376
C -0.1323 -0.3449 0.0589
C -1.3049 0.3462 -0.0266
S -1.0064 1.9669 -0.5188
C 0.6918 1.6060 -0.5580
N 1.6115 2.5464 -0.9699
N 1.0036 0.3877 -0.2444
H -1.9682 -2.2700 0.8411
H -0.7150 -3.6052 1.0627
H 1.0685 -2.0901 0.4097
H -2.3059 0.0024 0.1657
H 1.3939 3.4981 -0.7292
H 2.5535 2.2840 -0.7279

C=Cc1csc(NC(C)=O)n1

1: C1-C2-C3-C4 -179°; S5-C6-N7-C8 1°; C6-N7-C8-C9 178°, 0.0
2: C1-C2-C3-C4 1°; S5-C6-N7-C8 0°; C6-N7-C8-C9 178°, 6.6
3: C1-C2-C3-C4 180°; S5-C6-N7-C8 -179°; C6-N7-C8-C9 -1°, 16.9
4: C1-C2-C3-C4 -179°; S5-C6-N7-C8 0°; C6-N7-C8-C9 0°, 19.3
5: C1-C2-C3-C4 0°; S5-C6-N7-C8 180°; C6-N7-C8-C9 0°, 25.2

19
C=Cc1csc(NC(C)=O)n1 conformer 1, 0.0 kJ/mol
C -1.6652 3.3268 0.9014
C -2.3411 2.2871 0.4047
C -1.7323 1.0106 0.0555
C -2.4026 -0.0564 -0.4686
S -1.3403 -1.3782 -0.7516
C -0.0587 -0.3945 -0.1387
N 1.2514 -0.8308 -0.0405
C 1.6933 -2.0698 -0.4238
C 3.1715 -2.2982 -0.2632
O 0.9341 -2.9005 -0.8818
N -0.3795 0.8038 0.2421
H -0.6008 3.2613 1.0720
H -2.1696 4.2507 1.1407
H -3.4080 2.3616 0.2360
H -3.4521 -0.1264 -0.6989
H 1.8920 -0.1553 0.3400
H 3.3382 -3.3504 -0.0572
H 3.6016 -1.6930 0.5318
H 3.6681 -2.0484 -1.1999

19
C=Cc1csc(NC(C)=O)n1 conformer 2, 6.6 kJ/mol
C 0.8129 -1.9531 3.7593
C 1.0757 -1.6532 2.4846
C 0.2660 -0.7853 1.6318
C -0.8798 -0.1195 1.9629
S -1.4801 0.7777 0.6284
C -0.1433 0.1959 -0.2922
N 0.0718 0.5263 -1.6198
C -0.7338 1.3528 -2.3565
C -0.2795 1.5963 -3.7701
O -1.7276 1.8616 -1.8762
N 0.6803 -0.5950 0.3282
H -0.0536 -1.5599 4.2736
H 1.4659 -2.6047 4.3192
H 1.9512 -2.0655 2.0002
H -1.3954 -0.1087 2.9078
H 0.8876 0.1063 -2.0321
H -1.1551 1.7512 -4.3921
H 0.3137 0.7735 -4.1634
H 0.3232 2.5032 -3.7937

19
C=Cc1csc(NC(C)=O)n1 conformer 3, 16.9 kJ/mol
C -1.9338 -1.8368 1.3515
C -1.6821 -2.0885 0.0638
C -0.7718 -1.2982 -0.7532
C -0.5011 -1.5417 -2.0668
S 0.6226 -0.3901 -2.6725
C 0.6475 0.3468 -1.0929
N 1.4525 1.4498 -0.8985
C 1.6781 2.2165 0.2436
C 0.9558 1.8550 1.5045
O 2.4527 3.1441 0.1567
N -0.1083 -0.2130 -0.2061
H -1.4565 -1.0088 1.8549
H -2.6186 -2.4544 1.9124
H -2.1640 -2.9197 -0.4351
H -0.8958 -2.3224 -2.6934
H 1.9885 1.7744 -1.6879
H 1.1954 0.8367 1.8018
H -0.1200 1.8871 1.3492
H 1.2586 2.5632 2.2679

19
C=Cc1csc(NC(C)=O)n1 conformer 4, 19.3 kJ/mol
C 1.8783 -3.3013 0.5166
C 1.8432 -2.5138 -0.5618
C 1.0819 -1.2740 -0.6360
C 1.0255 -0.4662 -1.7324
S 0.0248 0.8970 -1.4266
C -0.2541 0.2817 0.1759
N -1.0415 0.8757 1.1428
C -1.7949 2.0353 1.1752
C -1.8236 2.9059 -0.0472
O -2.4027 2.3055 2.1889
N 0.3471 -0.8359 0.4471
H 2.4586 -4.2113 0.5172
H 1.3261 -3.0416 1.4077
H 2.3984 -2.7797 -1.4523
H 1.5086 -0.5980 -2.6852
H -1.0719 0.3487 2.0038
H -0.8232 3.2570 -0.2980
H -2.4631 3.7542 0.1687
H -2.2174 2.3610 -0.9044